# Calculated conformers (gas phase, atoms numbered as in the SMILES, hydrogens last, ±0.4 kJ/mol)

## CNc1nc([C@H](NO)O[P@@](COc2cccnc2)C[N+](=O)[O-])ns1

| conformer | shape | relative energy (kJ/mol) |
| --- | --- | --- |
| 1 | C1-N2-C3-N4 172°; N4-C5-C6-N7 -42°; C5-C6-N7-O8 162°; C6-N7-O8-H31 94°; C5-C6-O9-P10 -93°; hydrogen bond O8-H···O22 2.22 Å | 0.00 |
| 2 | C1-N2-C3-N4 173°; N4-C5-C6-N7 47°; C5-C6-N7-O8 -173°; C6-N7-O8-H31 56°; C5-C6-O9-P10 -71° | 0.65 |
| 3 | C1-N2-C3-N4 11°; N4-C5-C6-N7 42°; C5-C6-N7-O8 -73°; C6-N7-O8-H31 72°; C5-C6-O9-P10 -95°; hydrogen bond O8-H···N4 2.04 Å | 3.67 |
| 4 | C1-N2-C3-N4 -170°; N4-C5-C6-N7 54°; C5-C6-N7-O8 -177°; C6-N7-O8-H31 -123°; C5-C6-O9-P10 82° | 14.17 |
| 5 | C1-N2-C3-N4 9°; N4-C5-C6-N7 180°; C5-C6-N7-O8 -64°; C6-N7-O8-H31 94°; C5-C6-O9-P10 -83°; hydrogen bond O8-H···N23 2.29 Å | 15.41 |

## CNc1nc([C@H](Nc2nc[nH]n2)OC)nc2nn[nH]c12

| conformer | shape | relative energy (kJ/mol) |
| --- | --- | --- |
| 1 | C1-N2-C3-N4 -7°; N4-C5-C6-N7 39°; C5-C6-N7-C8 176°; C6-N7-C8-N9 -29°; C5-C6-O13-C14 -87° | 0.00 |
| 2 | C1-N2-C3-N4 6°; N4-C5-C6-N7 -157°; C5-C6-N7-C8 180°; C6-N7-C8-N9 -27°; C5-C6-O13-C14 -100° | 2.98 |
| 3 | C1-N2-C3-N4 7°; N4-C5-C6-N7 -168°; C5-C6-N7-C8 146°; C6-N7-C8-N9 8°; C5-C6-O13-C14 64° | 6.44 |
| 4 | C1-N2-C3-N4 7°; N4-C5-C6-N7 39°; C5-C6-N7-C8 176°; C6-N7-C8-N9 -35°; C5-C6-O13-C14 67° | 9.95 |

## CNc1nc([C@](O)(Br)C=O)ncc1C(C)=O

| conformer | shape | relative energy (kJ/mol) |
| --- | --- | --- |
| 1 | C1-N2-C3-N4 0°; N4-C5-C6-O7 -163°; C5-C6-O7-H21 -22°; C5-C6-C9-O10 -125°; C12-C13-C14-C15 0°; hydrogen bond N2-H···O16 1.88 Å; hydrogen bond O7-H···N11 1.99 Å | 0.00 |
| 2 | C1-N2-C3-N4 -1°; N4-C5-C6-O7 36°; C5-C6-O7-H21 148°; C5-C6-C9-O10 -137°; C12-C13-C14-C15 0°; hydrogen bond N2-H···O16 1.89 Å; hydrogen bond O7-H···O10 2.02 Å | 0.10 |
| 3 | C1-N2-C3-N4 1°; N4-C5-C6-O7 -174°; C5-C6-O7-H21 -13°; C5-C6-C9-O10 -5°; C12-C13-C14-C15 0°; hydrogen bond N2-H···O16 1.89 Å; hydrogen bond O7-H···N11 1.93 Å | 3.15 |
| 4 | C1-N2-C3-N4 0°; N4-C5-C6-O7 -139°; C5-C6-O7-H21 148°; C5-C6-C9-O10 -136°; C12-C13-C14-C15 0°; hydrogen bond N2-H···O16 1.88 Å; hydrogen bond O7-H···O10 2.03 Å | 3.45 |
| 5 | C1-N2-C3-N4 0°; N4-C5-C6-O7 -128°; C5-C6-O7-H21 146°; C5-C6-C9-O10 -134°; C12-C13-C14-C15 1°; hydrogen bond N2-H···O16 1.88 Å; hydrogen bond O7-H···O10 2.03 Å | 3.60 |

## CNc1nc(C)c(N[C@H]2CCCCO2)n1[C@H](N)/C=N/O

| conformer | shape | relative energy (kJ/mol) |
| --- | --- | --- |
| 1 | C1-N2-C3-N4 6°; C5-C7-N8-C9 -86°; C7-N8-C9-C10 153°; C7-N15-C16-N17 29°; N15-C16-N17-H39 -57°; N8 on C9 equatorial; hydrogen bond N17-H···O14 2.29 Å | 0.00 |
| 2 | C1-N2-C3-N4 -4°; C5-C7-N8-C9 -78°; C7-N8-C9-C10 158°; C7-N15-C16-N17 -101°; N15-C16-N17-H39 -55°; hydrogen bond N2-H···N19 2.22 Å | 7.18 |
| 3 | C1-N2-C3-N4 11°; C5-C7-N8-C9 -79°; C7-N8-C9-C10 -59°; C7-N15-C16-N17 -127°; N15-C16-N17-H39 80° | 11.51 |
| 4 | C1-N2-C3-N4 13°; C5-C7-N8-C9 -78°; C7-N8-C9-C10 -59°; C7-N15-C16-N17 -132°; N15-C16-N17-H39 66°; hydrogen bond N2-H···N17 2.27 Å | 13.57 |

## CNc1nc(C)c(N[C@H]2CCCCO2)n1[C@H](N)/C=N\O

| conformer | shape | relative energy (kJ/mol) |
| --- | --- | --- |
| 1 | C1-N2-C3-N4 5°; C5-C7-N8-C9 -67°; C7-N8-C9-C10 -45°; C7-N15-C16-N17 46°; N15-C16-N17-H39 62°; N8 on C9 equatorial; hydrogen bond N2-H···O20 2.25 Å | 0.00 |
| 2 | C1-N2-C3-N4 11°; C5-C7-N8-C9 -73°; C7-N8-C9-C10 -52°; C7-N15-C16-N17 -132°; N15-C16-N17-H39 -178°; N8 on C9 equatorial | 6.71 |
| 3 | C1-N2-C3-N4 14°; C5-C7-N8-C9 -75°; C7-N8-C9-C10 -59°; C7-N15-C16-N17 -133°; N15-C16-N17-H39 -179°; hydrogen bond N2-H···N17 2.25 Å | 19.93 |
| 4 | C1-N2-C3-N4 2°; C5-C7-N8-C9 -75°; C7-N8-C9-C10 -58°; C7-N15-C16-N17 -110°; N15-C16-N17-H39 64° | 22.60 |
| 5 | C1-N2-C3-N4 -94°; C5-C7-N8-C9 -66°; C7-N8-C9-C10 -51°; C7-N15-C16-N17 55°; N15-C16-N17-H39 64°; N8 on C9 equatorial; hydrogen bond O20-H···N17 1.82 Å | 25.14 |

## CNc1nc(C)c(N[C@H]2CCCCO2)n1[C@@H](N)/C=N/O

| conformer | shape | relative energy (kJ/mol) |
| --- | --- | --- |
| 1 | C1-N2-C3-N4 -97°; C5-C7-N8-C9 -76°; C7-N8-C9-C10 162°; C7-N15-C16-N17 -62°; N15-C16-N17-H39 53°; N8 on C9 equatorial; hydrogen bond N8-H···N19 2.28 Å; hydrogen bond N17-H···O14 1.96 Å | 0.00 |
| 2 | C1-N2-C3-N4 5°; C5-C7-N8-C9 -76°; C7-N8-C9-C10 169°; C7-N15-C16-N17 -100°; N15-C16-N17-H39 179°; N8 on C9 equatorial; hydrogen bond N17-H···O14 2.20 Å | 1.40 |
| 3 | C1-N2-C3-N4 7°; C5-C7-N8-C9 -77°; C7-N8-C9-C10 -52°; C7-N15-C16-N17 -115°; N15-C16-N17-H39 67°; N8 on C9 equatorial | 1.43 |
| 4 | C1-N2-C3-N4 -65°; C5-C7-N8-C9 -73°; C7-N8-C9-C10 -51°; C7-N15-C16-N17 121°; N15-C16-N17-H39 -167°; N8 on C9 equatorial | 9.22 |
| 5 | C1-N2-C3-N4 -97°; C5-C7-N8-C9 8°; C7-N8-C9-C10 162°; C7-N15-C16-N17 -55°; N15-C16-N17-H39 162°; N8 on C9 equatorial | 9.90 |